Oxidation of the C(=O)-H group with hydrogen peroxide with OO by substituent, calculated (isolated molecules, 298.15 K, machine-learned potential, ±3 kJ/mol)

substituent: molecule, product, reaction enthalpy (kJ/mol)
carboxymethyl: O=CN(CCC(=O)O)CC(F)(F)F, O=C(O)CCN(CC(F)(F)F)C(=O)O + O, -350.0
mercapto: O=CN(CS)CC(F)(F)F, O=C(O)N(CS)CC(F)(F)F + O, -346.1
hydroxy: O=CN(CO)CC(F)(F)F, O=C(O)N(CO)CC(F)(F)F + O, -345.4
oxiranyl: O=CN(CC1CO1)CC(F)(F)F, O=C(O)N(CC1CO1)CC(F)(F)F + O, -344.8
H: CN(C=O)CC(F)(F)F, CN(CC(F)(F)F)C(=O)O + O, -343.9
silyl: O=CN(C[SiH3])CC(F)(F)F, O=C(O)N(C[SiH3])CC(F)(F)F + O, -343.8
trimethylsilyl: C[Si](C)(C)CN(C=O)CC(F)(F)F, C[Si](C)(C)CN(CC(F)(F)F)C(=O)O + O, -341.9